## Geometry (computed, isolated molecules, Å, at the energy minimum)

### COc1ccc([C@@H](Br)Cc2ccco2)cc1, C13H13BrO2

29
COc1ccc([C@@H](Br)Cc2ccco2)cc1 C13H13BrO2
C -0.6918 -0.9412 4.3615
O -0.8666 -1.7332 3.2029
C -0.2070 -1.3392 2.0833
C 0.6202 -0.2258 2.0055
C 1.2416 0.0800 0.7929
C 1.0511 -0.7029 -0.3349
C 1.6766 -0.3092 -1.6342
Br 2.9180 -1.7063 -2.2586
C 0.6658 -0.0469 -2.7510
C -0.2551 1.0574 -2.3810
C -1.5676 1.1066 -2.0434
C -1.8573 2.4764 -1.7392
C -0.6959 3.1504 -1.9102
O 0.2964 2.3036 -2.3001
C 0.2197 -1.8244 -0.2363
C -0.4022 -2.1417 0.9540
H 0.3518 -0.9346 4.6806
H -1.0269 0.0835 4.1932
H -1.3029 -1.3998 5.1313
H 0.7905 0.4071 2.8623
H 1.8798 0.9523 0.7350
H 2.3109 0.5618 -1.4962
H 1.2008 0.1931 -3.6699
H 0.0791 -0.9463 -2.9321
H -2.2410 0.2684 -2.0091
H -2.7993 2.8975 -1.4375
H -0.4192 4.1831 -1.8108
H 0.0735 -2.4625 -1.0982
H -1.0427 -3.0074 1.0403

Rotational constants (GHz): 0.419, 0.304, 0.196

### OB(O)CNc1nnsn1, C2H5BN4O2S

15
OB(O)CNc1nnsn1 C2H5BN4O2S
O 2.5439 -1.2752 1.2139
B 1.2993 -1.0091 0.7304
O 0.5872 -1.9986 0.1429
C 0.7614 0.4753 0.9474
N 0.2025 1.1229 -0.2434
C -0.9902 0.7781 -0.7645
N -1.6135 1.6577 -1.6356
N -2.7233 1.1728 -2.0668
S -2.9822 -0.3218 -1.4099
N -1.6148 -0.3629 -0.5238
H 2.7761 -2.1989 1.0924
H -0.2985 -1.7027 -0.1118
H 1.5919 1.0947 1.2774
H 0.0194 0.4825 1.7547
H 0.4411 2.0855 -0.4031

Rotational constants (GHz): 2.943, 0.648, 0.550

### CO[C@@H]1O[C@H]1/C=C/[C@H]1CSC[C@@H]1OC, C10H16O3S

30
CO[C@@H]1O[C@H]1/C=C/[C@H]1CSC[C@@H]1OC C10H16O3S
C -2.3320 2.8662 3.5980
O -1.1587 2.0707 3.7001
C -0.9469 1.3399 2.5659
O -1.7133 0.1547 2.4126
C -0.3009 0.0382 2.6759
C 0.5371 -0.5136 1.5907
C 0.0474 -0.9213 0.4211
C 0.8782 -1.4675 -0.6917
C 0.5491 -2.9285 -0.9877
S 1.1595 -3.2716 -2.6754
C 1.4260 -1.5190 -3.0713
C 0.6576 -0.7343 -2.0103
O 1.0956 0.5951 -1.8736
C 0.7535 1.4020 -2.9800
H -3.2146 2.2352 3.4929
H -2.4011 3.4444 4.5130
H -2.2650 3.5438 2.7435
H -0.8514 1.9209 1.6513
H -0.0769 -0.2877 3.6858
H 1.6027 -0.5620 1.7873
H -1.0254 -0.8708 0.2602
H 1.9392 -1.3764 -0.4445
H 1.0299 -3.6009 -0.2823
H -0.5269 -3.0944 -0.9511
H 1.0694 -1.3283 -4.0808
H 2.4838 -1.2656 -3.0078
H -0.4151 -0.7506 -2.2533
H -0.3243 1.3726 -3.1662
H 1.0467 2.4185 -2.7351
H 1.2767 1.0902 -3.8873

Rotational constants (GHz): 1.203, 0.244, 0.213

### CO[C@@H](C[C@@H]1CN[C@H](Cl)S1)[C@H](O)C=O, C8H14ClNO3S

28
CO[C@@H](C[C@@H]1CN[C@H](Cl)S1)[C@H](O)C=O C8H14ClNO3S
C -2.3589 0.2598 1.9061
O -1.1512 -0.4273 2.1764
C -0.4096 -0.7187 1.0059
C 0.4312 0.4792 0.5649
C 0.7799 0.5085 -0.9148
C 1.6041 1.7457 -1.2902
N 1.4026 2.0613 -2.6971
C 0.0027 1.9851 -2.9666
Cl -0.7893 3.5591 -2.5838
S -0.7160 0.6360 -1.9619
C 0.4533 -1.9238 1.3843
O 1.3890 -2.2182 0.3851
C -0.4160 -3.1291 1.6484
O -0.2279 -4.1696 1.0602
H -2.8301 0.4590 2.8637
H -2.1822 1.2046 1.3883
H -3.0238 -0.3535 1.2922
H -1.0971 -1.0050 0.1977
H 1.3534 0.4967 1.1527
H -0.1247 1.3884 0.8019
H 1.3064 -0.4019 -1.1929
H 2.6636 1.5924 -1.0941
H 1.2625 2.5996 -0.7029
H 1.8824 1.3911 -3.2850
H -0.1930 1.8115 -4.0177
H 0.9559 -1.6663 2.3260
H 1.2546 -3.1523 0.1694
H -1.2218 -3.0125 2.3838

Rotational constants (GHz): 1.004, 0.269, 0.241

### CO[C@@H](C[C@H]1CN[C@@H](Cl)S1)[C@@H](O)C=O, C8H14ClNO3S

28
CO[C@@H](C[C@H]1CN[C@@H](Cl)S1)[C@@H](O)C=O C8H14ClNO3S
C -2.2780 -1.2449 -1.5471
O -1.4932 -1.3049 -0.3642
C -0.1144 -1.0776 -0.5600
C 0.3972 -0.3152 0.6549
C -0.3965 0.9513 0.9238
C 0.1472 1.7660 2.0880
N -0.3652 3.1129 1.8751
C -0.0333 3.5279 0.5645
Cl 1.7279 4.0989 0.4253
S -0.3323 2.1084 -0.4977
C 0.6027 -2.4205 -0.7591
O 0.1298 -3.0618 -1.9115
C 2.1046 -2.2729 -0.8420
O 2.7117 -2.6161 -1.8295
H -2.1252 -0.2901 -2.0577
H -3.3144 -1.3152 -1.2303
H -2.0393 -2.0620 -2.2238
H 0.0391 -0.4762 -1.4649
H 0.3266 -0.9618 1.5357
H 1.4454 -0.0455 0.5129
H -1.4416 0.7057 1.0928
H 1.2435 1.7385 2.0825
H -0.2158 1.3802 3.0388
H -0.0498 3.7787 2.5673
H -0.5945 4.3953 0.2409
H 0.3827 -3.0320 0.1263
H 0.9050 -3.2070 -2.4713
H 2.6298 -1.8602 0.0306

Rotational constants (GHz): 0.901, 0.273, 0.241

### O=C(O)[C@@H](Nc1ccncc1)[N+](=O)[O-], C7H7N3O4

21
O=C(O)[C@@H](Nc1ccncc1)[N+](=O)[O-] C7H7N3O4
O -0.5145 -2.7570 -1.9201
C 0.3843 -1.9764 -2.0538
O 1.3638 -2.0721 -2.9528
C 0.5601 -0.7395 -1.1833
N -0.5679 -0.5728 -0.3860
C -0.6894 0.4742 0.5155
C 0.2035 1.5429 0.5539
C -0.0280 2.5638 1.4696
N -1.0443 2.5945 2.3297
C -1.8843 1.5533 2.2848
C -1.7578 0.4866 1.4136
N 1.8552 -0.9977 -0.3540
O 1.7525 -1.7664 0.5818
O 2.8590 -0.4091 -0.7104
H 1.2261 -2.8921 -3.4451
H 0.8222 0.1310 -1.7799
H -1.0786 -1.4199 -0.1935
H 1.0678 1.5982 -0.0925
H 0.6552 3.4025 1.5096
H -2.7072 1.5766 2.9870
H -2.4773 -0.3205 1.4260

Rotational constants (GHz): 1.454, 0.425, 0.370